## Calculated bond lengths and angles (gas phase, atoms numbered as in the SMILES, hydrogens last)

### C[C@H]1[C@H]([N+](=O)[O-])O[C@@]2(NO)[C@@H](CN)CS[C@@]12S(N)(=O)=O

bond: length (Å)
C1-C2: 1.518
C2-C3: 1.527
C3-N4: 1.522
N4=O5: 1.217
N4-O6: 1.221
C3-O7: 1.383
O7-C8: 1.433
C8-N9: 1.453
N9-O10: 1.430
C8-C11: 1.525
C11-C12: 1.527
C12-N13: 1.470
C11-C14: 1.518
C14-S15: 1.820
S15-C16: 1.815
C16-S17: 1.807
S17-N18: 1.621
S17=O19: 1.428
S17=O20: 1.430
C16-C2: 1.539
C16-C8: 1.565

angle: value (degrees)
C1-C2-C3: 113.8
C1-C2-C16: 117.9
C3-C2-C16: 100.8
C2-C3-N4: 108.3
C2-C3-O7: 108.8
N4-C3-O7: 109.2
C3-N4-O5: 117.4
C3-N4-O6: 116.2
O5-N4-O6: 126.3
C3-O7-C8: 112.5
O7-C8-N9: 105.7
O7-C8-C11: 107.9
O7-C8-C16: 102.1
N9-C8-C11: 111.6

### C[C@H]1[C@@H]([N+](=O)[O-])O[C@]2(NO)[C@H](CN)CS[C@@]12S(N)(=O)=O

bond: length (Å)
C1-C2: 1.523
C2-C3: 1.573
C3-N4: 1.524
N4=O5: 1.218
N4-O6: 1.219
C3-O7: 1.396
O7-C8: 1.416
C8-N9: 1.476
N9-O10: 1.423
C8-C11: 1.522
C11-C12: 1.535
C12-N13: 1.455
C11-C14: 1.560
C14-S15: 1.861
S15-C16: 1.798
C16-S17: 1.844
S17-N18: 1.642
S17=O19: 1.430
S17=O20: 1.427
C16-C2: 1.546
C16-C8: 1.536

angle: value (degrees)
C1-C2-C3: 119.2
C1-C2-C16: 116.6
C3-C2-C16: 98.5
C2-C3-N4: 111.7
C2-C3-O7: 110.2
N4-C3-O7: 111.6
C3-N4-O5: 120.8
C3-N4-O6: 113.8
O5-N4-O6: 125.3
C3-O7-C8: 106.0
O7-C8-N9: 105.3
O7-C8-C11: 120.1
O7-C8-C16: 102.8
N9-C8-C11: 110.0

### N#C/C=C/C(=O)Cc1ccncc1

bond: length (Å)
N1#C2: 1.158
C2-C3: 1.427
C3=C4: 1.338
C4-C5: 1.492
C5=O6: 1.212
C5-C7: 1.514
C7-C8: 1.507
C8:C9: 1.390
C9:C10: 1.391
C10:N11: 1.334
N11:C12: 1.336
C12:C13: 1.388
C13:C8: 1.393

angle: value (degrees)
N1-C2-C3: 179.4
C2-C3-C4: 122.2
C3-C4-C5: 119.8
C4-C5-O6: 121.5
C4-C5-C7: 116.1
O6-C5-C7: 122.3
C5-C7-C8: 110.2
C7-C8-C9: 122.1
C7-C8-C13: 120.4
C9-C8-C13: 117.5
C8-C9-C10: 119.1
C9-C10-N11: 123.8
C10-N11-C12: 116.7
N11-C12-C13: 123.8

### COC(CS)(OC)c1ccc(C#N)cc1

bond: length (Å)
C1-O2: 1.422
O2-C3: 1.411
C3-C4: 1.534
C4-S5: 1.804
C3-O6: 1.396
O6-C7: 1.419
C3-C8: 1.519
C8:C9: 1.392
C9:C10: 1.389
C10:C11: 1.394
C11-C12: 1.435
C12#N13: 1.158
C11:C14: 1.397
C14:C15: 1.386
C15:C8: 1.395

angle: value (degrees)
C1-O2-C3: 114.5
O2-C3-C4: 103.0
O2-C3-O6: 111.7
O2-C3-C8: 111.3
C4-C3-O6: 113.9
C4-C3-C8: 110.5
O6-C3-C8: 106.7
C3-C4-S5: 115.1
C3-O6-C7: 115.2
C3-C8-C9: 121.7
C3-C8-C15: 118.6
C9-C8-C15: 119.6
C8-C9-C10: 120.2
C9-C10-C11: 119.9

### OB(O)[C@H]1CNCC[C@@H]1F

bond: length (Å)
O1-B2: 1.350
B2-O3: 1.366
B2-C4: 1.602
C4-C5: 1.532
C5-N6: 1.469
N6-C7: 1.466
C7-C8: 1.522
C8-C9: 1.517
C9-F10: 1.404
C9-C4: 1.523

angle: value (degrees)
O1-B2-O3: 116.9
O1-B2-C4: 121.1
O3-B2-C4: 121.9
B2-C4-C5: 112.0
B2-C4-C9: 110.8
C5-C4-C9: 108.8
C4-C5-N6: 108.6
C5-N6-C7: 110.5
N6-C7-C8: 109.4
C7-C8-C9: 111.2
C8-C9-F10: 107.8
C8-C9-C4: 112.3
F10-C9-C4: 108.6

### O[C@@H](CBr)[C@H](O)Oc1ccccc1

bond: length (Å)
O1-C2: 1.420
C2-C3: 1.515
C3-Br4: 1.942
C2-C5: 1.523
C5-O6: 1.390
C5-O7: 1.416
O7-C8: 1.374
C8:C9: 1.390
C9:C10: 1.393
C10:C11: 1.388
C11:C12: 1.392
C12:C13: 1.387
C13:C8: 1.392

angle: value (degrees)
O1-C2-C3: 109.4
O1-C2-C5: 108.5
C3-C2-C5: 114.1
C2-C3-Br4: 111.2
C2-C5-O6: 110.5
C2-C5-O7: 104.6
O6-C5-O7: 112.4
C5-O7-C8: 118.0
O7-C8-C9: 123.8
O7-C8-C13: 115.6
C9-C8-C13: 120.6
C8-C9-C10: 118.9
C9-C10-C11: 121.0
C10-C11-C12: 119.4